## Geometry, calculated (isolated molecules, Å, at the energy minimum)

21
C8H9FN2S
C 0.06 0.90 -0.37
H 0.00 -2.82 2.48
H -1.00 -1.71 3.49
H -0.46 -1.02 -3.10
C -0.77 0.32 1.91
H -1.43 -0.55 -0.87
F -1.91 -2.64 1.96
N -0.48 1.19 0.91
H 1.53 0.22 -3.88
C 1.70 1.37 -2.07
C 1.18 1.61 -0.80
N -0.36 -0.96 1.70
C -0.77 -2.06 2.49
H 1.64 2.34 -0.15
C -0.54 -0.04 -1.20
H -0.65 2.15 1.15
C 1.12 0.42 -2.90
C 0.00 -0.29 -2.46
H 2.56 1.93 -2.41
H 0.10 -1.17 0.82
S -1.53 0.84 3.29
SMILES: FCNC(=S)Nc1ccccc1

18
C6H7FN2S2
S 2.82 1.27 -1.54
C -1.75 -0.16 -0.52
H -3.47 0.85 2.18
H -1.60 -0.80 -1.38
H 3.53 -0.70 0.06
C -0.90 0.88 -0.22
F 2.59 -2.29 -0.71
H 2.60 -1.74 1.20
C 2.62 -1.27 0.22
H 0.62 -0.74 0.42
N 0.27 1.25 -0.90
N 1.50 -0.42 0.08
C 1.49 0.66 -0.76
S -1.41 1.71 1.20
C -2.77 0.69 1.38
C -2.82 -0.26 0.40
H 0.28 2.09 -1.46
H -3.60 -1.01 0.33
SMILES: FCNC(=S)Nc1cccs1